Computed geometry and vibrations of O=[N+]([O-])C#Cc1c(Cn2cncc2O)nnc2sccc12, C12H7N5O3S (isolated molecules, Å, at the energy minimum):

Frequencies (harmonic, cm-1): 19, 38, 55, 61, 70, 112, 114, 142, 157, 187, 206, 223, 273, 310, 328, 334, 373, 392, 438, 457, 474, 519, 547, 560, 591, 600, 627, 647, 668, 673, 691, 707, 733, 738, 774, 789, 799, 809, 822, 852, 879, 921, 930, 977, 1000, 1052, 1114, 1122, 1148, 1164, 1211, 1245, 1252, 1261, 1299, 1319, 1339, 1349, 1380, 1390, 1413, 1444, 1477, 1493, 1500, 1544, 1561, 1568, 1592, 1622, 2295, 3075, 3130, 3227, 3246, 3248, 3267, 3733
Zero-point energy: 116.8 kcal/mol
Entropy at 298.15 K (vibrations below 60 cm^-1 counted as 60): 564.3 J/(mol K)
Rotational constants (GHz): 0.481, 0.205, 0.161

28
O=[N+]([O-])C#Cc1c(Cn2cncc2O)nnc2sccc12 C12H7N5O3S
C -0.51 -0.87 -0.40
C 0.49 2.05 1.84
C -0.55 -1.25 0.95
S -0.50 -4.41 -2.05
H -0.39 -3.46 -4.29
N -0.58 -3.52 0.48
C -0.44 -1.91 -2.76
C -0.43 -3.18 -3.25
N -0.58 -2.52 1.36
O -0.25 3.20 -2.76
C -0.49 -1.90 -1.34
H -1.45 0.38 2.03
C 1.77 2.50 1.65
O -0.63 3.82 -0.71
C -0.48 1.63 -1.19
N 2.64 1.43 1.64
H 2.25 -0.65 1.90
H -0.81 3.24 1.18
H -0.52 -0.77 3.01
O -0.72 2.65 1.93
H 2.10 3.51 1.53
C -0.49 0.49 -0.81
H -0.40 -1.02 -3.38
N -0.45 2.97 -1.58
N 0.57 0.68 1.96
C -0.55 -0.23 2.06
C -0.53 -3.21 -0.80
C 1.90 0.37 1.83